Computed deprotonation enthalpies (isolated molecules, 298.15 K, machine-learned potential, ±0.5 kcal/mol)

**C=CCOC(=O)CC(=C)C**

ion formed	atom	deprotonation enthalpy (kcal/mol)
C=CCOC(=O)[CH-]C(=C)C	C	355.7

**CC(=O)C1CCCC1C**

ion formed	atom	deprotonation enthalpy (kcal/mol)
[CH2-]C(=O)C1CCCC1C	C	365.0
CC(=O)[C-]1CCCC1C	C	366.5

**NC(=O)C=C=O**

ion formed	atom	deprotonation enthalpy (kcal/mol)
[NH-]C(=O)C=C=O	N	354.1